Heats of reaction, computed (isolated molecules, 298.15 K, ±2 kJ/mol)

reaction: ΔH (kJ/mol)
C=C(C)COC + C ⇌ C=C(C)C + COC: 18.4
C=C(C)COC + Cl ⇌ COCC(C)(C)Cl: -77.4
C=C(C)COC + C=CC=C ⇌ COCC1(C)CC=CCC1: -165.8
C=C(C)COC + BrBr ⇌ COCC(C)(Br)CBr: -125.0